Enthalpies of homolysis of CC(=O)NCC(=O)C(C=O)C(C)C1CCC1, calculated (gas phase, 298.15 K, ±0.6 kcal/mol)

bond: radicals formed; enthalpy of homolysis (kcal/mol)
C-C: CC(=O)NCC(=O)[CH]C(C)C1CCC1 + [CH]=O; 71.9
C-C: CC(=O)NC[C]=O + CC([CH]C=O)C1CCC1; 74.3
C-C: CC(=O)NCC(=O)[CH]C=O + C[CH]C1CCC1; 78.0
C-C: [CH2]NC(C)=O + CC(C([C]=O)C=O)C1CCC1; 79.5
C-H: CC(=O)N[CH]C(=O)C(C=O)C(C)C1CCC1 + [H]; 80.6
C-C: CC(=O)NCC(=O)C([CH]C1CCC1)C=O + [CH3]; 87.4
C-H: CC(=O)NCC(=O)[C](C=O)C(C)C1CCC1 + [H]; 89.2
C-C: [CH3] + CC(C1CCC1)C(C=O)C(=O)CN[C]=O; 89.3
C-H: CC(=O)NCC(=O)C([C]=O)C(C)C1CCC1 + [H]; 90.1
C-C: C[CH]C(C=O)C(=O)CNC(C)=O + [CH]1CCC1; 90.1
C-N: CC([NH])=O + [CH2]C(=O)C(C=O)C(C)C1CCC1; 90.8
C-H: C[C](C1CCC1)C(C=O)C(=O)CNC(C)=O + [H]; 97.0
C-N: C[C]=O + CC(C1CCC1)C(C=O)C(=O)C[NH]; 97.3
C-H: CC(=O)NCC(=O)C(C=O)C(C)[C]1CCC1 + [H]; 98.3
C-H: [CH2]C(=O)NCC(=O)C(C=O)C(C)C1CCC1 + [H]; 99.2
C-H: CC(=O)NCC(=O)C(C=O)C(C)C1C[CH]C1 + [H]; 100.4
C-H: CC(=O)NCC(=O)C(C=O)C(C)C1[CH]CC1 + [H]; 101.1
C-H: [CH2]C(C1CCC1)C(C=O)C(=O)CNC(C)=O + [H]; 102.1
N-H: CC(=O)[N]CC(=O)C(C=O)C(C)C1CCC1 + [H]; 108.9